Computed proton affinities of CCCCC(=O)O (gas phase, 298.15 K, from a machine-learned potential, ±1.8 kJ/mol)

ion formed: atom | proton affinity (kJ/mol)
CCCCC(O)=[OH+]: O | 808.0